Relaxed molecules: calculated positions (Å); atoms in the order of the SMILES, hydrogens last

# CSCC[C@@H](C)Cl

Positions:
C1 -1.39 -2.23 -0.93
S2 0.21 -1.65 -1.52
C3 0.96 -1.20 0.05
C4 0.38 0.05 0.70
C5 0.56 1.32 -0.10
C6 -0.15 2.51 0.53
Cl7 2.31 1.70 -0.25
H8 -1.99 -1.42 -0.51
H9 -1.26 -3.02 -0.19
H10 -1.92 -2.64 -1.79
H11 0.89 -2.05 0.73
H12 2.02 -1.04 -0.17
H13 0.84 0.19 1.68
H14 -0.69 -0.09 0.87
H15 0.22 1.17 -1.12
H16 0.23 2.68 1.54
H17 0.01 3.41 -0.06
H18 -1.22 2.31 0.58

Angles: C1–S2–C3 100°, S2–C3–C4 115°, C3–C4–C5 115°, C4–C5–C6 112°, C4–C5–Cl7 110°, C6–C5–Cl7 109°

# C=CC/C=C\N[C@@H](Cl)C=C

Positions:
C1 2.38 1.02 -0.59
C2 1.41 1.30 -1.47
C3 0.66 0.26 -2.25
C4 -0.84 0.36 -2.08
C5 -1.46 0.12 -0.92
N6 -0.82 -0.17 0.28
C7 -1.45 -1.02 1.20
Cl8 -1.50 -2.79 0.63
C9 -0.79 -1.03 2.54
C10 0.16 -0.18 2.92
H11 2.68 0.00 -0.40
H12 2.89 1.80 -0.05
H13 1.13 2.33 -1.64
H14 0.90 0.37 -3.31
H15 1.01 -0.73 -1.96
H16 -1.44 0.65 -2.93
H17 -2.54 0.18 -0.85
H18 0.18 -0.28 0.22
H19 -2.50 -0.78 1.27
H20 -1.14 -1.80 3.22
H21 0.59 -0.24 3.91
H22 0.51 0.61 2.27

Angles: C1–C2–C3 124°, C2–C3–C4 113°, C3–C4–C5 123°, C4–C5–N6 125°, C5–N6–C7 119°, N6–C7–Cl8 113°, N6–C7–C9 113°, Cl8–C7–C9 106°, C7–C9–C10 125°

# N#C[C@@H]1C(=O)OC[C@@H]1F

Positions:
N1 2.47 -1.32 -1.63
C2 1.74 -0.79 -0.91
C3 0.84 -0.08 -0.02
C4 0.16 -0.97 1.03
O5 0.60 -1.93 1.57
O6 -1.07 -0.46 1.28
C7 -1.33 0.69 0.46
C8 -0.34 0.61 -0.69
F9 -0.84 -0.21 -1.67
H10 1.41 0.67 0.54
H11 -2.35 0.63 0.11
H12 -1.18 1.59 1.05
H13 -0.10 1.57 -1.13

Angles: N1–C2–C3 178°, C2–C3–C4 114°, C2–C3–C8 116°, C4–C3–C8 103°, C3–C4–O5 128°, C3–C4–O6 108°, O5–C4–O6 124°, C4–O6–C7 111°, O6–C7–C8 106°, C3–C8–C7 101°, C3–C8–F9 109°, C7–C8–F9 110°

# CC(C)/C=C/C=C/C=C/c1ccc(C#N)cc1

Positions:
C1 1.68 -5.58 -1.38
C2 2.49 -4.29 -1.25
C3 3.84 -4.59 -0.59
C4 1.74 -3.27 -0.47
C5 1.35 -2.07 -0.94
C6 0.62 -1.10 -0.15
C7 0.22 0.10 -0.63
C8 -0.51 1.06 0.15
C9 -0.92 2.25 -0.33
C10 -1.67 3.27 0.39
C11 -2.10 4.41 -0.29
C12 -2.83 5.40 0.34
C13 -3.16 5.27 1.68
C14 -3.92 6.28 2.35
N15 -4.54 7.10 2.89
C16 -2.74 4.14 2.39
C17 -2.00 3.15 1.75
H18 0.72 -5.39 -1.87
H19 2.22 -6.33 -1.96
H20 1.47 -6.00 -0.40
H21 2.67 -3.89 -2.25
H22 4.39 -5.33 -1.16
H23 4.45 -3.68 -0.52
H24 3.69 -4.97 0.42
H25 1.49 -3.53 0.56
H26 1.59 -1.80 -1.96
H27 0.38 -1.36 0.87
H28 0.46 0.37 -1.66
H29 -0.73 0.78 1.18
H30 -0.68 2.49 -1.36
H31 -1.84 4.52 -1.34
H32 -3.15 6.28 -0.21
H33 -2.99 4.04 3.44
H34 -1.69 2.29 2.32

Angles: C1–C2–C3 110°, C1–C2–C4 111°, C3–C2–C4 111°, C2–C4–C5 125°, C4–C5–C6 124°, C5–C6–C7 123°, C6–C7–C8 123°, C7–C8–C9 123°, C8–C9–C10 127°, C9–C10–C11 119°, C9–C10–C17 123°, C11–C10–C17 118°, C10–C11–C12 122°, C11–C12–C13 120°, C12–C13–C14 121°, C12–C13–C16 120°, C14–C13–C16 119°, C13–C14–N15 180°, C13–C16–C17 120°, C10–C17–C16 121°